## Isomers of C6H13NO2S, calculated (gas phase, 298.15 K, ±0.5 kcal/mol)

isomer	relative enthalpy (kcal/mol)
COCCC(=S)OCCN	11.6
CC(=O)CC[C@@H](N)[S@@](C)=O	0.0